Computed bond dissociation enthalpy by substituent (gas phase, 298.15 K, ±2 kJ/mol)

| substituent | molecule | product | bond dissociation enthalpy (kJ/mol) |
| --- | --- | --- | --- |
| formyl | O=CCOC(=O)NCF | O=[C]OCC=O + [NH]CF | 427 |
| acetoxy | CC(=O)OCOC(=O)NCF | CC(=O)OCO[C]=O + [NH]CF | 427 |
| methylsulfonyl | CS(=O)(=O)COC(=O)NCF | CS(=O)(=O)CO[C]=O + [NH]CF | 432 |
| hydroxymethyl | O=C(NCF)OCCO | O=[C]OCCO + [NH]CF | 422 |
| chloro | O=C(NCF)OCCl | O=[C]OCCl + [NH]CF | 417 |

| substituent | molecule | product | bond dissociation enthalpy (kJ/mol) |
| --- | --- | --- | --- |
| ethyl | CCCC(CN)c1ccc(C(F)(F)F)cc1 | [CH2]CC + NC[CH]c1ccc(C(F)(F)F)cc1 | 327 |
| fluoro | NCC(CF)c1ccc(C(F)(F)F)cc1 | NC[CH]c1ccc(C(F)(F)F)cc1 + [CH2]F | 335 |
| fluoromethyl | NCC(CCF)c1ccc(C(F)(F)F)cc1 | NC[CH]c1ccc(C(F)(F)F)cc1 + [CH2]CF | 331 |
| chloro | NCC(CCl)c1ccc(C(F)(F)F)cc1 | NC[CH]c1ccc(C(F)(F)F)cc1 + [CH2]Cl | 321 |
| ethynyl | C#CCC(CN)c1ccc(C(F)(F)F)cc1 | C#C[CH2] + NC[CH]c1ccc(C(F)(F)F)cc1 | 281 |

| substituent | molecule | product | bond dissociation enthalpy (kJ/mol) |
| --- | --- | --- | --- |
| hydroperoxy | NCCC(O)COO | [CH2]CN + O[CH]COO | 371 |
| dimethylphosphoryl | CP(C)(=O)CC(O)CCN | CP(C)(=O)C[CH]O + [CH2]CN | 357 |
| amino | NCCC(O)CN | [CH2]CN + NC[CH]O | 365 |
| acetyl | CC(=O)CC(O)CCN | CC(=O)C[CH]O + [CH2]CN | 367 |
| ethynyl | C#CCC(O)CCN | C#CC[CH]O + [CH2]CN | 375 |